Computed conformers (gas phase, atoms numbered as in the SMILES, hydrogens last, ±0.4 kJ/mol)

CO[C@H](CN)Cc1ccc(N)cc1

conformer	shape	energy above the lowest (kJ/mol)
1	C1-O2-C3-C4 -159°; O2-C3-C4-N5 -63°; C3-C4-N5-H20 61°; O2-C3-C6-C7 -177°; C3-C6-C7-C8 -94°	0.0
2	C1-O2-C3-C4 -74°; O2-C3-C4-N5 -60°; C3-C4-N5-H20 55°; O2-C3-C6-C7 -177°; C3-C6-C7-C8 82°	0.8
3	C1-O2-C3-C4 -159°; O2-C3-C4-N5 64°; C3-C4-N5-H20 -177°; O2-C3-C6-C7 65°; C3-C6-C7-C8 104°	2.8
4	C1-O2-C3-C4 -88°; O2-C3-C4-N5 -62°; C3-C4-N5-H20 59°; O2-C3-C6-C7 -71°; C3-C6-C7-C8 -99°	4.6
5	C1-O2-C3-C4 -163°; O2-C3-C4-N5 175°; C3-C4-N5-H20 166°; O2-C3-C6-C7 64°; C3-C6-C7-C8 -77°	6.2

CO[C@H](CN)Cc1ccco1

conformer	shape	energy above the lowest (kJ/mol)
1	C1-O2-C3-C4 -139°; O2-C3-C4-N5 62°; C3-C4-N5-H18 -62°; O2-C3-C6-C7 -61°; C3-C6-C7-C8 109°	0.0
2	C1-O2-C3-C4 -156°; O2-C3-C4-N5 61°; C3-C4-N5-H18 66°; O2-C3-C6-C7 -174°; C3-C6-C7-C8 -112°	0.9
3	C1-O2-C3-C4 -168°; O2-C3-C4-N5 63°; C3-C4-N5-H18 -60°; O2-C3-C6-C7 55°; C3-C6-C7-C8 96°	3.9
4	C1-O2-C3-C4 -156°; O2-C3-C4-N5 64°; C3-C4-N5-H18 -63°; O2-C3-C6-C7 66°; C3-C6-C7-C8 -75°	4.0
5	C1-O2-C3-C4 -66°; O2-C3-C4-N5 -47°; C3-C4-N5-H18 -75°; O2-C3-C6-C7 66°; C3-C6-C7-C8 -81°	7.4

COC[C@H](CN)C1CC1

conformer	shape	energy above the lowest (kJ/mol)
1	C1-O2-C3-C4 -179°; O2-C3-C4-C5 -60°; C3-C4-C5-N6 174°; C4-C5-N6-H18 67°; C3-C4-C7-C8 -78°	0.0
2	C1-O2-C3-C4 177°; O2-C3-C4-C5 62°; C3-C4-C5-N6 170°; C4-C5-N6-H18 -178°; C3-C4-C7-C8 -78°	0.9
3	C1-O2-C3-C4 177°; O2-C3-C4-C5 63°; C3-C4-C5-N6 -75°; C4-C5-N6-H18 -68°; C3-C4-C7-C8 -85°; hydrogen bond N6-H···O2 2.25 Å	1.4
4	C1-O2-C3-C4 179°; O2-C3-C4-C5 -170°; C3-C4-C5-N6 65°; C4-C5-N6-H18 69°; C3-C4-C7-C8 -85°	4.3
5	C1-O2-C3-C4 -179°; O2-C3-C4-C5 -168°; C3-C4-C5-N6 174°; C4-C5-N6-H18 179°; C3-C4-C7-C8 -79°	5.1

COC[C@H](CN)CC(C)=O

conformer	shape	energy above the lowest (kJ/mol)
1	C1-O2-C3-C4 -180°; O2-C3-C4-C5 61°; C3-C4-C5-N6 -84°; C4-C5-N6-H19 65°; C3-C4-C7-C8 -179°; hydrogen bond N6-H···O2 2.29 Å	0.0
2	C1-O2-C3-C4 -176°; O2-C3-C4-C5 68°; C3-C4-C5-N6 69°; C4-C5-N6-H19 73°; C3-C4-C7-C8 -162°	2.0
3	C1-O2-C3-C4 -175°; O2-C3-C4-C5 70°; C3-C4-C5-N6 65°; C4-C5-N6-H19 -170°; C3-C4-C7-C8 -64°	2.8
4	C1-O2-C3-C4 177°; O2-C3-C4-C5 -175°; C3-C4-C5-N6 69°; C4-C5-N6-H19 -174°; C3-C4-C7-C8 -163°	3.6
5	C1-O2-C3-C4 -176°; O2-C3-C4-C5 -62°; C3-C4-C5-N6 172°; C4-C5-N6-H19 -70°; C3-C4-C7-C8 -74°	4.4

COC[C@H](CN)CCl

conformer	shape	energy above the lowest (kJ/mol)
1	C1-O2-C3-C4 -178°; O2-C3-C4-C5 -175°; C3-C4-C5-N6 -176°; C4-C5-N6-H17 -163°; C3-C4-C7-Cl8 68°	0.0
2	C1-O2-C3-C4 176°; O2-C3-C4-C5 63°; C3-C4-C5-N6 -78°; C4-C5-N6-H17 62°; C3-C4-C7-Cl8 -66°; hydrogen bond N6-H···O2 2.21 Å	1.0
3	C1-O2-C3-C4 -179°; O2-C3-C4-C5 -179°; C3-C4-C5-N6 -70°; C4-C5-N6-H17 161°; C3-C4-C7-Cl8 178°	1.9
4	C1-O2-C3-C4 -176°; O2-C3-C4-C5 68°; C3-C4-C5-N6 67°; C4-C5-N6-H17 75°; C3-C4-C7-Cl8 -167°	3.0
5	C1-O2-C3-C4 178°; O2-C3-C4-C5 62°; C3-C4-C5-N6 168°; C4-C5-N6-H17 -52°; C3-C4-C7-Cl8 -66°	5.5